Computed conformers (gas phase, atoms numbered as in the SMILES, hydrogens last, ±0.1 kcal/mol):

**C=COCCc1nc(CO)ncc1C**

{"conformer": "1", "shape": "C1-C2-O3-C4 0°; C2-O3-C4-C5 -178°; O3-C4-C5-C6 65°; C4-C5-C6-N7 77°; N7-C8-C9-O10 179°; hydrogen bond O10-H···N11 2.01 Å", "delta_e_kcal_per_mol": 0.00}
{"conformer": "2", "shape": "C1-C2-O3-C4 1°; C2-O3-C4-C5 178°; O3-C4-C5-C6 -66°; C4-C5-C6-N7 -77°; N7-C8-C9-O10 1°; hydrogen bond O10-H···N7 2.01 Å", "delta_e_kcal_per_mol": 0.19}
{"conformer": "3", "shape": "C1-C2-O3-C4 0°; C2-O3-C4-C5 180°; O3-C4-C5-C6 -180°; C4-C5-C6-N7 0°; N7-C8-C9-O10 0°; hydrogen bond O10-H···N7 2.01 Å", "delta_e_kcal_per_mol": 1.11}
{"conformer": "4", "shape": "C1-C2-O3-C4 -1°; C2-O3-C4-C5 -180°; O3-C4-C5-C6 178°; C4-C5-C6-N7 87°; N7-C8-C9-O10 1°; hydrogen bond O10-H···N7 2.01 Å", "delta_e_kcal_per_mol": 1.34}
{"conformer": "5", "shape": "C1-C2-O3-C4 0°; C2-O3-C4-C5 80°; O3-C4-C5-C6 -175°; C4-C5-C6-N7 79°; N7-C8-C9-O10 -179°; hydrogen bond O10-H···N11 2.02 Å", "delta_e_kcal_per_mol": 1.77}

**O=C(O)[C@@H]1C[C@@H](C2CC2)CO1**

{"conformer": "1", "shape": "O1-C2-O3-H12 180°; O1-C2-C4-C5 -56°; C5-C6-C7-C8 -86°; hydrogen bond O3-H···O11 1.89 Å", "delta_e_kcal_per_mol": 0.00}
{"conformer": "2", "shape": "O1-C2-O3-H12 -179°; O1-C2-C4-C5 -61°; C5-C6-C7-C8 -155°; hydrogen bond O3-H···O11 1.90 Å", "delta_e_kcal_per_mol": 0.82}
{"conformer": "3", "shape": "O1-C2-O3-H12 179°; O1-C2-C4-C5 -56°; C5-C6-C7-C8 41°; hydrogen bond O3-H···O11 1.89 Å", "delta_e_kcal_per_mol": 1.13}
{"conformer": "4", "shape": "O1-C2-O3-H12 -178°; O1-C2-C4-C5 -66°; C5-C6-C7-C8 88°; hydrogen bond O3-H···O11 1.91 Å", "delta_e_kcal_per_mol": 1.25}
{"conformer": "5", "shape": "O1-C2-O3-H12 179°; O1-C2-C4-C5 -56°; C5-C6-C7-C8 146°; hydrogen bond O3-H···O11 1.89 Å", "delta_e_kcal_per_mol": 1.47}

**CC[C@@H](CN)C[Si](C)(C)C**

{"conformer": "1", "shape": "C1-C2-C3-C4 58°; C2-C3-C4-N5 63°; C3-C4-N5-H19 -170°; C2-C3-C6-Si7 175°; C3-C6-Si7-C8 -41°", "delta_e_kcal_per_mol": 0.00}
{"conformer": "2", "shape": "C1-C2-C3-C4 169°; C2-C3-C4-N5 68°; C3-C4-N5-H19 -58°; C2-C3-C6-Si7 178°; C3-C6-Si7-C8 81°", "delta_e_kcal_per_mol": 0.13}
{"conformer": "3", "shape": "C1-C2-C3-C4 75°; C2-C3-C4-N5 -171°; C3-C4-N5-H19 69°; C2-C3-C6-Si7 88°; C3-C6-Si7-C8 66°", "delta_e_kcal_per_mol": 0.33}
{"conformer": "4", "shape": "C1-C2-C3-C4 62°; C2-C3-C4-N5 62°; C3-C4-N5-H19 54°; C2-C3-C6-Si7 86°; C3-C6-Si7-C8 62°", "delta_e_kcal_per_mol": 0.59}
{"conformer": "5", "shape": "C1-C2-C3-C4 179°; C2-C3-C4-N5 -174°; C3-C4-N5-H19 169°; C2-C3-C6-Si7 -68°; C3-C6-Si7-C8 167°", "delta_e_kcal_per_mol": 0.87}